Computed bond lengths and angles (gas phase, atoms numbered as in the SMILES, hydrogens last)

CC(C)(CO)c1nnc2cnncc2n1:

| bond | length (Å) |
| --- | --- |
| C1-C2 | 1.531 |
| C2-C3 | 1.531 |
| C2-C4 | 1.532 |
| C4-O5 | 1.410 |
| C2-C6 | 1.513 |
| C6:N7 | 1.373 |
| N7:N8 | 1.301 |
| N8:C9 | 1.353 |
| C9:C10 | 1.421 |
| C10:N11 | 1.305 |
| N11:N12 | 1.377 |
| N12:C13 | 1.304 |
| C13:C14 | 1.425 |
| C14:N15 | 1.343 |
| N15:C6 | 1.321 |
| C14:C9 | 1.390 |
| C1-H16 | 1.091 |
| C1-H17 | 1.088 |
| C1-H18 | 1.090 |
| C3-H19 | 1.088 |
| C3-H20 | 1.090 |
| C3-H21 | 1.089 |
| C4-H22 | 1.094 |
| C4-H23 | 1.090 |
| O5-H24 | 0.962 |
| C10-H25 | 1.082 |
| C13-H26 | 1.082 |

| angle | value (degrees) |
| --- | --- |
| C1-C2-C3 | 109.9 |
| C1-C2-C4 | 108.1 |
| C1-C2-C6 | 108.5 |
| C3-C2-C4 | 110.1 |
| C3-C2-C6 | 108.4 |
| C4-C2-C6 | 111.7 |
| C2-C4-O5 | 114.3 |
| C2-C6-N7 | 117.1 |
| C2-C6-N15 | 118.0 |
| N7-C6-N15 | 125.0 |
| C6-N7-N8 | 120.3 |
| N7-N8-C9 | 117.4 |
| N8-C9-C10 | 121.1 |
| N8-C9-C14 | 121.3 |

CSN1CC[C@H](CN)C1:

| bond | length (Å) |
| --- | --- |
| C1-S2 | 1.809 |
| S2-N3 | 1.682 |
| N3-C4 | 1.460 |
| C4-C5 | 1.529 |
| C5-C6 | 1.551 |
| C6-C7 | 1.529 |
| C7-N8 | 1.456 |
| C6-C9 | 1.532 |
| C9-N3 | 1.460 |
| C1-H10 | 1.089 |
| C1-H11 | 1.088 |
| C1-H12 | 1.088 |
| C4-H13 | 1.087 |
| C4-H14 | 1.099 |
| C5-H15 | 1.088 |
| C5-H16 | 1.090 |
| C6-H17 | 1.092 |
| C7-H18 | 1.092 |
| C7-H19 | 1.092 |
| N8-H20 | 1.011 |
| N8-H21 | 1.012 |
| C9-H22 | 1.099 |
| C9-H23 | 1.089 |

| angle | value (degrees) |
| --- | --- |
| C1-S2-N3 | 105.0 |
| S2-N3-C4 | 118.3 |
| S2-N3-C9 | 118.1 |
| C4-N3-C9 | 105.3 |
| N3-C4-C5 | 102.5 |
| C4-C5-C6 | 105.3 |
| C5-C6-C7 | 110.9 |
| C5-C6-C9 | 103.9 |
| C7-C6-C9 | 112.3 |
| C6-C7-N8 | 116.5 |
| C6-C9-N3 | 103.0 |

N#CCCCCB(O)O:

| bond | length (Å) |
| --- | --- |
| N1#C2 | 1.157 |
| C2-C3 | 1.463 |
| C3-C4 | 1.532 |
| C4-C5 | 1.527 |
| C5-C6 | 1.526 |
| C6-B7 | 1.580 |
| B7-O8 | 1.363 |
| B7-O9 | 1.365 |
| C3-H10 | 1.089 |
| C3-H11 | 1.090 |
| C4-H12 | 1.090 |
| C4-H13 | 1.092 |
| C5-H14 | 1.092 |
| C5-H15 | 1.094 |
| C6-H16 | 1.094 |
| C6-H17 | 1.093 |
| O8-H18 | 0.960 |
| O9-H19 | 0.959 |

| angle | value (degrees) |
| --- | --- |
| N1-C2-C3 | 174.6 |
| C2-C3-C4 | 109.1 |
| C3-C4-C5 | 112.6 |
| C4-C5-C6 | 112.2 |
| C5-C6-B7 | 115.2 |
| C6-B7-O8 | 117.7 |
| C6-B7-O9 | 125.2 |
| O8-B7-O9 | 117.1 |

C=C(C)c1nccc(C(C)C)n1:

| bond | length (Å) |
| --- | --- |
| C1=C2 | 1.338 |
| C2-C3 | 1.499 |
| C2-C4 | 1.482 |
| C4:N5 | 1.343 |
| N5:C6 | 1.327 |
| C6:C7 | 1.389 |
| C7:C8 | 1.387 |
| C8-C9 | 1.506 |
| C9-C10 | 1.527 |
| C9-C11 | 1.527 |
| C8:N12 | 1.339 |
| N12:C4 | 1.336 |
| C1-H13 | 1.079 |
| C1-H14 | 1.081 |
| C3-H15 | 1.089 |
| C3-H16 | 1.088 |
| C3-H17 | 1.089 |
| C6-H18 | 1.083 |
| C7-H19 | 1.080 |
| C9-H20 | 1.092 |
| C10-H21 | 1.089 |
| C10-H22 | 1.090 |
| C10-H23 | 1.090 |
| C11-H24 | 1.089 |
| C11-H25 | 1.090 |
| C11-H26 | 1.090 |

| angle | value (degrees) |
| --- | --- |
| C1-C2-C3 | 122.6 |
| C1-C2-C4 | 120.3 |
| C3-C2-C4 | 117.1 |
| C2-C4-N5 | 118.1 |
| C2-C4-N12 | 116.4 |
| N5-C4-N12 | 125.5 |
| C4-N5-C6 | 116.1 |
| N5-C6-C7 | 122.8 |
| C6-C7-C8 | 117.0 |
| C7-C8-C9 | 122.5 |
| C7-C8-N12 | 120.8 |
| C9-C8-N12 | 116.7 |
| C8-C9-C10 | 110.2 |
| C8-C9-C11 | 110.2 |

C=CC[C@H](C=C)C[C@H](C=C)C(C)=O:

| bond | length (Å) |
| --- | --- |
| C1=C2 | 1.332 |
| C2-C3 | 1.496 |
| C3-C4 | 1.539 |
| C4-C5 | 1.499 |
| C5=C6 | 1.333 |
| C4-C7 | 1.532 |
| C7-C8 | 1.535 |
| C8-C9 | 1.500 |
| C9=C10 | 1.332 |
| C8-C11 | 1.534 |
| C11-C12 | 1.504 |
| C11=O13 | 1.211 |
| C1-H14 | 1.080 |
| C1-H15 | 1.082 |
| C2-H16 | 1.086 |
| C3-H17 | 1.093 |
| C3-H18 | 1.093 |
| C4-H19 | 1.095 |
| C5-H20 | 1.086 |
| C6-H21 | 1.083 |
| C6-H22 | 1.081 |
| C7-H23 | 1.092 |
| C7-H24 | 1.090 |
| C8-H25 | 1.097 |
| C9-H26 | 1.084 |
| C10-H27 | 1.083 |
| C10-H28 | 1.080 |
| C12-H29 | 1.085 |
| C12-H30 | 1.090 |
| C12-H31 | 1.091 |

| angle | value (degrees) |
| --- | --- |
| C1-C2-C3 | 124.8 |
| C2-C3-C4 | 113.1 |
| C3-C4-C5 | 109.5 |
| C3-C4-C7 | 110.0 |
| C5-C4-C7 | 112.1 |
| C4-C5-C6 | 124.5 |
| C4-C7-C8 | 115.0 |
| C7-C8-C9 | 112.9 |
| C7-C8-C11 | 111.7 |
| C9-C8-C11 | 114.0 |
| C8-C9-C10 | 123.9 |
| C8-C11-C12 | 117.8 |
| C8-C11-O13 | 120.6 |
| C12-C11-O13 | 121.5 |

C=CC[C@H](C=C)C[C@@H](C=C)C(C)=O:

| bond | length (Å) |
| --- | --- |
| C1=C2 | 1.333 |
| C2-C3 | 1.497 |
| C3-C4 | 1.542 |
| C4-C5 | 1.500 |
| C5=C6 | 1.332 |
| C4-C7 | 1.533 |
| C7-C8 | 1.527 |
| C8-C9 | 1.504 |
| C9=C10 | 1.332 |
| C8-C11 | 1.526 |
| C11-C12 | 1.505 |
| C11=O13 | 1.211 |
| C1-H14 | 1.080 |
| C1-H15 | 1.083 |
| C2-H16 | 1.085 |
| C3-H17 | 1.093 |
| C3-H18 | 1.093 |
| C4-H19 | 1.092 |
| C5-H20 | 1.086 |
| C6-H21 | 1.082 |
| C6-H22 | 1.080 |
| C7-H23 | 1.093 |
| C7-H24 | 1.091 |
| C8-H25 | 1.092 |
| C9-H26 | 1.085 |
| C10-H27 | 1.080 |
| C10-H28 | 1.083 |
| C12-H29 | 1.090 |
| C12-H30 | 1.085 |
| C12-H31 | 1.092 |

| angle | value (degrees) |
| --- | --- |
| C1-C2-C3 | 124.4 |
| C2-C3-C4 | 114.1 |
| C3-C4-C5 | 111.2 |
| C3-C4-C7 | 112.7 |
| C5-C4-C7 | 109.4 |
| C4-C5-C6 | 124.2 |
| C4-C7-C8 | 114.8 |
| C7-C8-C9 | 110.6 |
| C7-C8-C11 | 112.0 |
| C9-C8-C11 | 107.1 |
| C8-C9-C10 | 124.4 |
| C8-C11-C12 | 116.2 |
| C8-C11-O13 | 121.5 |
| C12-C11-O13 | 122.3 |